## Computed reaction enthalpies from bond strengths (isolated molecules, 298.15 K, bond dissociation enthalpies in kcal/mol, from a machine-learned potential, ±0.5 kcal/mol)

CC(C)(C)CC=NCC(F)(F)F + ammonia (N) -> NC=NCC(F)(F)F + neopentane (CC(C)(C)C)
Broken: C-C in CC(C)(C)CC=NCC(F)(F)F 92.3, N-H in ammonia (N) 107.2
Formed: C-N in NC=NCC(F)(F)F 100.1, C-H in neopentane (CC(C)(C)C) 102.5
ΔH = 199.5 - 202.6 = -3.1 kcal/mol

CC(C)(C)CC=NCO + hydrogen chloride (Cl) -> CC(C)(C)C(Cl)C=NCO + hydrogen ([H][H])
Broken: C-H in CC(C)(C)CC=NCO 89.1, Cl-H in hydrogen chloride (Cl) 103.0
Formed: C-Cl in CC(C)(C)C(Cl)C=NCO 73.4, H-H in hydrogen ([H][H]) 104.1
ΔH = 192.1 - 177.5 = 14.6 kcal/mol